Reaction enthalpies from bond strengths, calculated (isolated molecules, 298.15 K, bond dissociation enthalpies in kJ/mol, ±2 kJ/mol)

COc1cc(O)no1 + chloromethane (CCl) → methane (C) + Oc1cc(OCCl)on1: ΔH -16.4 kJ/mol
  broken: H-C in COc1cc(O)no1 418.2, C-Cl in chloromethane (CCl) 349.7
  formed: H-C in methane (C) 438.0, C-Cl in Oc1cc(OCCl)on1 346.3

O=C(CO)NO + methane (C) → CNC(=O)CO + water (O): ΔH -167.0 kJ/mol
  broken: N-O in O=C(CO)NO 292.0, C-H in methane (C) 438.0
  formed: N-C in CNC(=O)CO 400.6, O-H in water (O) 496.4